Electron affinities of radicals (calculated, isolated molecules, 298.15 K, ±0.02 eV)

{"radical": "C=C(C)C(=O)[C]1CO1", "anion": "C=C(C)C(=O)[C-]1CO1", "electron_affinity_ev": 1.619}
{"radical": "N#Cc1cc2cc(C(=O)[CH]Cl)ccc2o1", "anion": "N#Cc1cc2cc(C(=O)[CH-]Cl)ccc2o1", "electron_affinity_ev": 2.626}
{"radical": "COCC([O])(C#N)CN(C)C", "anion": "COCC([O-])(C#N)CN(C)C", "electron_affinity_ev": 2.815}